Distorted molecules: calculated positions (nm) and forces (kJ/mol/nm, ±9); atoms in the order of the SMILES, hydrogens last

C=C(CO/C=C\C(N)=O)c1ccco1:

Energy above the relaxed shape: 78.9 kJ/mol

25
positions, forces
C -0.2262 -0.1955 -0.0369 -24 26 -40
C -0.1502 -0.1012 0.0206 20 98 18
C -0.1785 0.0443 -0.0039 771 -265 -1046
O -0.0586 0.1124 -0.0647 -4920 2962 9693
C -0.0131 0.0744 -0.1684 2806 -3013 -7251
C 0.0950 0.1283 -0.2259 679 76 -710
C 0.1792 0.2401 -0.1779 -262 -421 -252
N 0.1439 0.2987 -0.0602 10 101 193
O 0.2768 0.2760 -0.2416 119 135 32
C -0.0410 -0.1325 0.1108 60 17 54
C 0.0522 -0.0550 0.1736 -76 -46 -44
C 0.1347 -0.1442 0.2487 19 -2 12
C 0.0859 -0.2685 0.2258 19 30 7
O -0.0208 -0.2638 0.1421 -49 17 -33
H -0.3063 -0.1679 -0.1039 -7 -8 -3
H -0.2102 -0.3003 -0.0169 7 4 5
H -0.2603 0.0542 -0.0754 82 48 18
H -0.2064 0.0941 0.0888 526 354 -173
H -0.0652 -0.0087 -0.2144 151 -244 -476
H 0.1272 0.0861 -0.3199 22 38 20
H 0.0568 0.2764 -0.0161 44 46 -32
H 0.1950 0.3808 -0.0336 -11 14 14
H 0.0622 0.0516 0.1645 22 38 2
H 0.2190 -0.1190 0.3105 -7 -3 -8
H 0.1145 -0.3663 0.2597 -1 -4 1

N#CCCC(=O)O/N=C\CCl:

Energy above the relaxed shape: 98.8 kJ/mol

18
positions, forces
N 0.1096 -0.3459 0.3321 -706 5612 -1603
C 0.0941 -0.2290 0.3001 508 -4521 1507
C 0.0691 -0.0842 0.2634 -1371 -3219 -444
C 0.0383 -0.0786 0.1167 242 1939 -1458
C 0.0101 0.0718 0.0762 1341 -126 4575
O 0.0192 0.1616 0.1611 -388 -1662 -2087
O -0.0195 0.1017 -0.0470 -697 908 -2165
N -0.0198 -0.0091 -0.1334 -25 -795 -1281
C -0.0522 0.0227 -0.2549 -92 2698 3695
C -0.0900 0.1596 -0.2939 1336 1998 -233
Cl -0.1312 0.1784 -0.4724 402 -228 1483
H -0.0126 -0.0502 0.3223 -649 315 431
H 0.1515 -0.0307 0.2879 2392 1623 673
H -0.0506 -0.1331 0.0917 -216 -523 -180
H 0.1228 -0.1133 0.0536 -622 3 411
H -0.0554 -0.0502 -0.3230 50 -2837 -2188
H -0.1685 0.2025 -0.2334 -674 -316 -113
H -0.0046 0.2296 -0.2627 -832 -869 -1023